Bonds broken and formed (computed, gas phase, 298.15 K, bond dissociation enthalpies in kcal/mol, ±0.7 kcal/mol):

NC(=O)Oc1cnns1 + Cl -> NC(=O)Oc1snnc1Cl + [H][H]: ΔH 21.5 kcal/mol
  broken: C-H in NC(=O)Oc1cnns1 117.3, Cl-H in Cl 103.0
  formed: C-Cl in NC(=O)Oc1snnc1Cl 94.7, H-H in [H][H] 104.1

NC(=O)c1c(O)nc(OC(F)(F)F)nc1CO + Cl -> NC(=O)c1c(O)nc(OC(F)(F)F)nc1C(O)Cl + [H][H]: ΔH 12.2 kcal/mol
  broken: C-H in NC(=O)c1c(O)nc(OC(F)(F)F)nc1CO 81.0, Cl-H in Cl 103.0
  formed: C-Cl in NC(=O)c1c(O)nc(OC(F)(F)F)nc1C(O)Cl 67.7, H-H in [H][H] 104.1

NC(=O)c1c[nH]c(NC(=O)c2ccsc2)c1 + OO -> O=C(O)c1c[nH]c(NC(=O)c2ccsc2)c1 + NO: ΔH -25.8 kcal/mol
  broken: C-N in NC(=O)c1c[nH]c(NC(=O)c2ccsc2)c1 96.6, O-O in OO 50.1
  formed: C-O in O=C(O)c1c[nH]c(NC(=O)c2ccsc2)c1 108.9, N-O in NO 63.6